**Calculated geometry (gas phase, Å, at the energy minimum)**

27
C11H14N2
H 0.982 2.360 -1.883
H -2.141 -1.271 -0.334
H 3.356 -1.448 0.445
H -0.833 4.004 -2.291
C -0.339 -0.724 0.750
H -0.358 -2.480 2.021
H -3.636 1.700 -0.369
C -2.605 1.803 -0.688
H 2.048 0.627 0.741
C 0.156 -2.102 1.136
H -0.011 -2.806 0.318
H 1.786 -1.369 2.318
H -0.130 -0.043 1.586
C -0.347 1.014 -0.832
C 1.654 -1.993 1.420
H 0.381 -0.924 -1.259
C -1.665 0.828 -0.404
H 2.526 0.260 -0.927
C 1.927 -0.089 -0.086
N 2.362 -1.441 0.265
N -2.305 2.926 -1.356
H -2.484 -0.435 1.184
H 2.075 -2.974 1.635
C -1.796 -0.482 0.341
C -0.021 2.164 -1.527
C -1.043 3.087 -1.757
C 0.461 -0.191 -0.446
SMILES: c1cc2c(cn1)C[C@H]1CCNC[C@H]21

27
C11H14N2
C 0.974 0.107 -0.103
C 0.074 -0.257 -1.309
H 2.144 -0.983 2.376
H 0.925 -2.613 3.796
C -0.327 2.217 -1.644
N -0.738 -2.727 2.599
H 0.543 -1.108 -1.809
C 1.161 -1.329 2.087
H -1.306 2.219 -1.138
C -1.327 -2.297 1.477
C -1.227 -0.783 -0.669
C -0.730 -1.388 0.618
H -0.340 3.011 -2.389
H 1.427 1.795 1.159
H -2.309 -2.706 1.268
H 0.704 3.410 -0.351
H -0.299 1.536 0.887
C 0.690 1.524 0.403
C -0.091 0.875 -2.318
H 2.031 0.034 -0.360
C 0.538 -0.900 0.927
C 0.475 -2.245 2.883
N 0.761 2.465 -0.705
H -1.924 0.033 -0.461
H 0.821 0.958 -2.912
H -0.910 0.646 -3.003
H -1.742 -1.495 -1.313
SMILES: c1cc2c(cn1)C[C@H]1CCNC[C@@H]21

26
C11H11N3S
C -1.366 -0.172 2.637
C 0.931 -0.758 -2.794
S 0.532 -1.868 1.507
C 1.826 -1.020 -0.799
N 2.609 -0.160 -1.412
H 0.229 -0.884 -3.597
H -1.352 0.317 3.609
C -0.627 0.660 0.827
C 2.048 -1.559 0.572
H 2.500 0.662 -3.391
H 0.832 0.309 2.454
C 2.057 0.005 -2.664
C 0.030 -0.184 1.906
N -2.776 1.997 -0.237
H 2.549 -2.527 0.525
C -1.579 1.982 -0.840
H -1.529 2.531 -1.772
H 0.034 -1.993 -1.297
C -0.436 1.331 -0.364
H -3.907 1.393 1.384
C -2.927 1.348 0.928
H 2.698 -0.876 1.116
C -1.853 0.671 1.473
H -1.823 -1.156 2.732
N 0.801 -1.417 -1.596
H 0.498 1.367 -0.908
SMILES: c1cc2c(cn1)C[C@H]2SCc1ncc[nH]1

18
C8H9N
H -0.943 1.469 2.222
H 0.704 -0.935 2.203
C -1.090 0.752 -1.525
C 0.870 -0.958 -1.171
N -1.935 1.647 -1.000
C 0.991 -0.528 1.235
C -1.854 1.873 0.314
C -0.089 0.310 0.605
H -2.553 2.598 0.710
C 1.240 -1.615 0.173
H 0.565 -2.451 0.356
H 1.885 0.083 1.389
H 2.259 -1.997 0.190
C -0.158 0.063 -0.763
H -1.176 0.584 -2.591
C -0.951 1.239 1.165
H 0.498 -1.674 -1.902
H 1.737 -0.460 -1.613
SMILES: c1cc2c(cn1)CCC2

55
C21H32N2
C 0.719 1.752 2.363
C -2.127 -2.963 -1.739
C 1.668 0.584 2.062
H 1.612 -0.152 2.866
H 0.696 -2.726 -4.867
H -1.059 -3.288 0.105
N -0.007 -0.995 -3.092
C 0.084 4.083 1.600
C 1.251 1.645 4.837
H -2.918 -2.271 -2.043
H -1.792 -5.130 -3.765
C -1.435 -2.442 -0.476
H -0.272 -3.624 -2.638
H 2.691 0.970 2.065
H -0.365 -1.727 -5.857
H 1.559 0.567 -0.092
H -0.294 1.351 2.476
H 0.180 -0.225 -3.721
C 1.174 3.798 3.824
H 1.157 0.569 4.807
H -1.932 -3.509 -6.122
H -1.893 -1.438 -3.953
C -1.227 -3.184 -2.947
H -0.566 -4.524 -5.718
C -0.346 -2.459 -5.049
H -0.004 4.736 0.732
C -0.481 -0.470 -1.815
H 0.626 -2.041 -0.945
H 1.909 5.013 2.227
H -2.187 -1.958 0.154
H 1.708 1.669 6.933
H -1.541 -0.169 -1.848
H -2.633 -3.899 -1.491
H 0.097 0.433 -1.612
H -0.926 3.922 1.989
C -1.190 -3.711 -5.351
C -0.266 -1.469 -0.674
H 1.562 5.387 5.210
C 0.011 -0.747 0.647
C 1.399 -0.126 0.736
C 0.702 2.751 1.205
H -0.763 0.016 0.790
C 1.481 4.312 5.086
C -0.918 -1.916 -3.745
C 1.064 2.413 3.685
N 1.680 3.584 6.181
C -1.876 -4.073 -4.014
C 1.557 2.261 6.040
H 1.731 2.926 0.871
H -2.942 -3.841 -4.062
C 0.947 4.736 2.668
H 0.495 5.659 3.035
H -0.109 -1.456 1.472
H 2.142 -0.917 0.612
H 0.167 2.315 0.360
SMILES: c1cc2c(cn1)CCC[C@H]2CCC[C@H]1CC[C@H]2CCC[C@@H]2NC1

55
C21H32N2
H 3.871 -4.640 1.472
H 1.315 -1.366 3.207
C -1.948 1.593 -2.848
H -3.119 4.832 -2.779
H 4.196 -4.242 -0.215
H -1.113 3.454 -3.563
C -4.228 3.129 -2.122
C -5.434 3.800 -1.899
C -4.071 1.867 -1.550
C 4.209 -3.847 0.801
H 5.919 -1.910 2.892
H 3.626 -0.317 3.550
H -1.740 2.100 -0.093
H 3.397 -1.974 0.123
H 3.597 -2.679 3.053
H 1.413 0.376 3.010
H 1.821 -0.184 0.478
H -3.068 0.034 -1.889
C -6.293 2.109 -0.657
C 1.116 -0.668 1.165
H 6.247 -3.175 0.370
H -2.738 0.773 0.442
C -2.040 1.079 -0.342
H -0.972 1.108 -2.849
H -5.069 0.381 -0.349
C 3.250 -0.628 2.572
H -1.127 -0.842 -0.616
C -0.825 0.161 -0.302
H -7.128 1.723 -0.086
H -0.085 -2.445 1.042
H 1.729 -3.944 0.678
C 3.831 -1.989 2.235
H 0.829 -2.080 -0.421
H -5.574 4.788 -2.327
H -0.006 1.141 1.416
H -1.381 3.408 -1.831
H 5.597 -1.155 1.340
H -3.462 3.661 -4.033
C 1.722 -0.576 2.571
H 3.621 0.109 1.852
C -5.138 1.360 -0.806
C 5.599 -3.333 1.231
N -6.454 3.326 -1.189
N 1.884 -3.061 1.145
C 0.888 -2.104 0.676
C -3.165 3.762 -2.984
C 3.271 -2.657 0.979
C -2.792 1.073 -1.683
H -0.071 0.498 -1.018
C -0.195 0.115 1.085
H -2.435 1.321 -3.788
C 5.336 -2.004 1.977
C -1.803 3.109 -2.793
H -0.908 -0.313 1.798
H 6.097 -4.057 1.873
SMILES: c1cc2c(cn1)CCC[C@H]2CCC[C@H]1CC[C@@H]2CCC[C@H]2NC1